## Computed deprotonation enthalpies (gas phase, 298.15 K, from a machine-learned potential, ±0.5 kcal/mol)

### O=CCOc1nnn[nH]1

ion formed: atom | deprotonation enthalpy (kcal/mol)
O=CCOc1nnn[n-]1: N | 323.3
O=C[CH-]Oc1nnn[nH]1: C | 349.2

### NC(=O)c1csc(O)n1

NC(=O)c1csc([O-])n1: O | 323.2
[NH-]C(=O)c1csc(O)n1: N | 358.4

### C#CC(O)S

C#CC(O)[S-]: S | 340.3
[C-]#CC(O)S: C | 365.9